## Computed enthalpies of homolysis (gas phase, 298.15 K, ±0.5 kcal/mol)

### CC(=O)Nc1nc2ccc(O)cc2[nH]1

bond  radicals formed                                       enthalpy of homolysis (kcal/mol)
C-N   acetyl radical (C[C]=O) + [NH]c1nc2ccc(O)cc2[nH]1     81.2
O-H   CC(=O)Nc1nc2ccc([O])cc2[nH]1 + hydrogen atom ([H])    82.7
C-C   methyl radical ([CH3]) + O=[C]Nc1nc2ccc(O)cc2[nH]1    91.4
N-H   CC(=O)NC1=Nc2ccc(O)cc2[N]1 + hydrogen atom ([H])      91.5
N-H   CC(=O)[N]c1nc2ccc(O)cc2[nH]1 + hydrogen atom ([H])    92.6
C-H   [CH2]C(=O)Nc1nc2ccc(O)cc2[nH]1 + hydrogen atom ([H])  97.8
C-O   CC(=O)Nc1nc2cc[c]cc2[nH]1 + hydroxyl radical ([OH])   110.7
C-H   CC(=O)Nc1nc2c[c]c(O)cc2[nH]1 + hydrogen atom ([H])    113.5
C-H   CC(=O)Nc1nc2[c]cc(O)cc2[nH]1 + hydrogen atom ([H])    114.5
C-H   CC(=O)Nc1nc2ccc(O)[c]c2[nH]1 + hydrogen atom ([H])    114.7
C-N   CC([NH])=O + Oc1ccc2n[c][nH]c2c1                      121.0

### COC(=O)COC(=O)c1cccc(OC(C)=O)c1

bond  radicals formed                                            enthalpy of homolysis (kcal/mol)
C-O   COC(=O)COC(=O)c1cccc([O])c1 + acetyl radical (C[C]=O)      77.1
C-O   [CH2]C(=O)OC + CC(=O)Oc1cccc(C([O])=O)c1                   83.2
C-O   methyl radical ([CH3]) + CC(=O)Oc1cccc(C(=O)OCC([O])=O)c1  89.7
C-C   CO[C]=O + [CH2]OC(=O)c1cccc(OC(C)=O)c1                     90.6
C-H   COC(=O)[CH]OC(=O)c1cccc(OC(C)=O)c1 + hydrogen atom ([H])   92.6
C-C   COC(=O)COC(=O)c1cccc(O[C]=O)c1 + methyl radical ([CH3])    93.4
C-H   [CH2]C(=O)Oc1cccc(C(=O)OCC(=O)OC)c1 + hydrogen atom ([H])  98.5
C-H   [CH2]OC(=O)COC(=O)c1cccc(OC(C)=O)c1 + hydrogen atom ([H])  99.9
C-O   COC(=O)COC(=O)c1c[c]ccc1 + CC([O])=O                       100.0
C-O   methoxy radical (C[O]) + CC(=O)Oc1cccc(C(=O)OC[C]=O)c1     100.4
C-O   COC(=O)C[O] + CC(=O)Oc1cccc([C]=O)c1                       102.2
C-C   COC(=O)CO[C]=O + CC(=O)Oc1c[c]ccc1                         109.1
C-H   COC(=O)COC(=O)c1c[c]cc(OC(C)=O)c1 + hydrogen atom ([H])    113.2
C-H   COC(=O)COC(=O)c1cc[c]c(OC(C)=O)c1 + hydrogen atom ([H])    113.7
C-H   COC(=O)COC(=O)c1[c]ccc(OC(C)=O)c1 + hydrogen atom ([H])    114.5
C-H   COC(=O)COC(=O)c1[c]c(OC(C)=O)ccc1 + hydrogen atom ([H])    114.9

### NC=C=CCC(N)=O

bond  radicals formed                          enthalpy of homolysis (kcal/mol)
C-C   [CH]=C=CN + [CH2]C(N)=O                  71.0
C-C   [CH2]C=C=CN + N[C]=O                     73.7
C-N   amino radical ([NH2]) + [CH]=C=CCC(N)=O  76.5
C-H   NC=C=[C]CC(N)=O + hydrogen atom ([H])    81.9
C-H   NC=C=C[CH]C(N)=O + hydrogen atom ([H])   82.7
N-H   [NH]C=C=CCC(N)=O + hydrogen atom ([H])   87.9
C-H   N[C]=C=CCC(N)=O + hydrogen atom ([H])    88.4
C-N   NC=C=CC[C]=O + amino radical ([NH2])     98.1
N-H   [NH]C(=O)CC=C=CN + hydrogen atom ([H])   112.5

### CC(=O)OC1COC(C(F)(F)F)C1

bond  radicals formed                                     enthalpy of homolysis (kcal/mol)
C-O   CC([O])=O + FC(F)(F)C1C[CH]CO1                      88.8
C-H   CC(=O)OC1[CH]OC(C(F)(F)F)C1 + hydrogen atom ([H])   94.6
C-C   CC(=O)OC1C[CH]OC1 + F[C](F)F                        94.7
C-C   methyl radical ([CH3]) + O=[C]OC1COC(C(F)(F)F)C1    95.1
C-H   CC(=O)OC1CO[C](C(F)(F)F)C1 + hydrogen atom ([H])    95.2
C-H   [CH2]C(=O)OC1COC(C(F)(F)F)C1 + hydrogen atom ([H])  98.6
C-H   CC(=O)OC1[CH]C(C(F)(F)F)OC1 + hydrogen atom ([H])   100.4
C-H   CC(=O)O[C]1COC(C(F)(F)F)C1 + hydrogen atom ([H])    100.4
C-O   acetyl radical (C[C]=O) + [O]C1COC(C(F)(F)F)C1      100.8
C-F   CC(=O)OC1COC([C](F)F)C1 + fluorine atom ([F])       127.4

### C#Cc1cccc(-c2ccccc2)n1

bond  radicals formed                                 enthalpy of homolysis (kcal/mol)
C-H   C#Cc1cccc(-c2[c]cccc2)n1 + hydrogen atom ([H])  111.3
C-H   C#Cc1cc[c]c(-c2ccccc2)n1 + hydrogen atom ([H])  112.0
C-H   C#Cc1c[c]cc(-c2ccccc2)n1 + hydrogen atom ([H])  112.3
C-H   C#Cc1cccc(-c2c[c]ccc2)n1 + hydrogen atom ([H])  112.6
C-H   C#Cc1cccc(-c2cc[c]cc2)n1 + hydrogen atom ([H])  112.9
C-C   C#Cc1ccc[c]n1 + phenyl radical ([c]1ccccc1)     114.3
C-H   C#Cc1[c]ccc(-c2ccccc2)n1 + hydrogen atom ([H])  114.3
C-H   [C]#Cc1cccc(-c2ccccc2)n1 + hydrogen atom ([H])  132.2
C-C   [C]#C + [c]1cccc(-c2ccccc2)n1                   132.8

### Cc1ccc(C=CF)cc1

bond  radicals formed                            enthalpy of homolysis (kcal/mol)
C-H   [CH2]c1ccc(C=CF)cc1 + hydrogen atom ([H])  88.3
C-C   methyl radical ([CH3]) + FC=Cc1cc[c]cc1    103.6
C-H   Cc1ccc([C]=CF)cc1 + hydrogen atom ([H])    105.9
C-H   Cc1[c]cc(C=CF)cc1 + hydrogen atom ([H])    112.5
C-H   Cc1c[c]c(C=CF)cc1 + hydrogen atom ([H])    112.6
C-H   Cc1ccc(C=[C]F)cc1 + hydrogen atom ([H])    113.2
C-C   Cc1cc[c]cc1 + [CH]=CF                      119.7
C-F   [CH]=Cc1ccc(C)cc1 + fluorine atom ([F])    123.5

### CCc1nccc(C(C)=O)n1

bond  radicals formed                                 enthalpy of homolysis (kcal/mol)
C-C   methyl radical ([CH3]) + [CH2]c1nccc(C(C)=O)n1  80.3
C-H   C[CH]c1nccc(C(C)=O)n1 + hydrogen atom ([H])     88.2
C-C   CCc1nccc([C]=O)n1 + methyl radical ([CH3])      89.4
C-C   CCc1n[c]ccn1 + acetyl radical (C[C]=O)          91.9
C-H   [CH2]C(=O)c1ccnc(CC)n1 + hydrogen atom ([H])    95.4
C-C   ethyl radical ([CH2]C) + CC(=O)c1ccn[c]n1       102.0
C-H   [CH2]Cc1nccc(C(C)=O)n1 + hydrogen atom ([H])    102.3
C-H   CCc1n[c]cc(C(C)=O)n1 + hydrogen atom ([H])      106.7
C-H   CCc1nc[c]c(C(C)=O)n1 + hydrogen atom ([H])      116.4

### Nc1ccsn1

bond  radicals formed                    enthalpy of homolysis (kcal/mol)
N-H   [NH]c1ccsn1 + hydrogen atom ([H])  92.9
C-N   amino radical ([NH2]) + [c]1ccsn1  105.8
C-H   Nc1[c]csn1 + hydrogen atom ([H])   116.3
C-H   Nc1c[c]sn1 + hydrogen atom ([H])   116.7